Computed bonds broken and formed (gas phase, 298.15 K, bond dissociation enthalpies in kcal/mol, ±0.5 kcal/mol)

C#CCC#CCSC + C (methane) -> C#CCC#CCC + CS (methanethiol): ΔH 0.9 kcal/mol
  broken: C-S in C#CCC#CCSC 61.1, C-H in C (methane) 104.7
  formed: C-C in C#CCC#CCC 78.8, S-H in CS (methanethiol) 86.1